Geometry (calculated, isolated molecules, Å, at the energy minimum)

CSc1cccc2cc(C(F)F)ccc12, C12H10F2S:

25
CSc1cccc2cc(C(F)F)ccc12 C12H10F2S
F -1.487 -3.050 2.816
C 0.746 -0.624 1.743
C 1.185 2.217 -1.337
C -0.166 -2.784 2.617
H 0.320 -3.730 2.378
H -2.469 0.578 -1.921
H 2.180 1.632 1.858
F 0.338 -2.350 3.798
H -0.965 -1.244 -1.678
H 1.235 -0.456 2.692
H 1.288 2.951 -2.123
C -0.504 -1.063 -0.717
H 2.458 3.282 0.042
C -0.007 -1.750 1.545
H -1.211 -2.876 0.146
C 0.396 1.111 -1.559
C 1.692 1.490 0.903
C -0.629 -1.976 0.295
C 0.896 0.335 0.710
C 1.844 2.405 -0.104
H -2.707 1.235 -3.552
C 0.251 0.124 -0.537
H -2.177 2.305 -2.239
C -2.106 1.301 -2.647
S -0.402 0.938 -3.131

Rotational constants (GHz): 1.034, 0.309, 0.249

CSc1cccc2cccnc12, C10H9NS:

21
CSc1cccc2cccnc12 C10H9NS
H 2.246 -1.601 2.034
H 0.012 2.881 1.665
C 0.246 -0.802 -1.116
C 1.366 -1.659 -1.217
H -2.806 1.540 -0.721
C 2.092 -1.949 -0.094
H 0.530 1.462 2.622
C -1.957 0.879 -0.825
H -2.267 0.576 -2.938
C -1.646 0.332 -2.088
H -0.594 2.659 3.315
H -0.303 -0.905 -3.200
H 2.952 -2.601 -0.128
C -0.070 -0.273 0.163
H 1.628 -2.076 -2.180
N 0.659 -0.574 1.272
C -1.199 0.596 0.290
C 1.689 -1.378 1.132
C -0.284 2.145 2.408
C -0.560 -0.487 -2.236
S -1.736 1.234 1.843

Rotational constants (GHz): 1.265, 0.791, 0.510

CSc1cccc2cnccc12, C10H9NS:

21
CSc1cccc2cnccc12 C10H9NS
H -0.951 2.139 2.051
C -1.085 -0.982 -2.210
H 1.281 -1.906 0.619
H -1.759 -0.750 -3.027
H 2.727 0.024 0.849
C 2.512 0.593 1.750
C -1.885 1.792 0.130
C -1.922 0.996 -0.984
C -1.072 -0.131 -1.076
H 3.278 0.390 2.495
C -0.184 -0.445 -0.020
C -0.146 0.412 1.121
H -2.598 1.213 -1.800
H 2.497 1.656 1.525
N -0.332 -2.047 -2.349
H -2.533 2.653 0.211
C 0.505 -2.347 -1.319
H 1.104 -3.237 -1.453
C -0.987 1.499 1.180
C 0.611 -1.604 -0.173
S 0.939 0.081 2.481

Rotational constants (GHz): 1.288, 0.745, 0.504

CSc1cccc2ncsc12, C8H7NS2:

18
CSc1cccc2ncsc12 C8H7NS2
C 0.192 1.630 0.273
C -1.354 -2.638 -0.572
S -0.100 -2.414 0.713
C 0.484 -0.803 0.281
H 3.124 0.775 -1.164
C -0.258 0.340 0.600
H -1.855 -3.577 -0.350
N -0.654 2.661 0.649
H -2.082 -1.831 -0.546
C 2.168 0.669 -0.670
C 1.423 1.794 -0.369
C -1.696 2.173 1.239
H 1.769 2.788 -0.611
C 1.704 -0.617 -0.354
H 2.297 -1.486 -0.603
H -0.889 -2.695 -1.552
S -1.777 0.445 1.413
H -2.496 2.786 1.624

Rotational constants (GHz): 1.261, 0.838, 0.541

CSc1ccccc1B(O)O, C7H9BO2S:

20
CSc1ccccc1B(O)O C7H9BO2S
O -0.908 -0.939 -2.436
H -1.666 2.208 -0.058
H 2.706 -2.321 -1.352
H -0.513 -1.658 -1.920
C -0.134 0.745 2.577
H 0.072 0.900 3.627
H -1.880 1.090 -3.176
C 0.319 -0.407 1.945
H 1.921 -0.763 -1.689
B -1.078 0.175 -1.680
O -1.651 1.269 -2.262
H -1.201 2.592 2.332
C 0.056 -0.620 0.592
C -0.677 0.317 -0.160
S 0.700 -2.128 -0.112
C -1.108 1.473 0.505
C -0.847 1.691 1.852
H 0.879 -1.151 2.494
H 2.825 -1.001 -0.169
C 2.186 -1.473 -0.910

Rotational constants (GHz): 1.091, 0.996, 0.568

CSc1ccccc1C(=O)CN[C@H]1NN(C)C[C@H]1/C=N/O, C14H20N4O2S:

41
CSc1ccccc1C(=O)CN[C@H]1NN(C)C[C@H]1/C=N/O C14H20N4O2S
H -1.884 -0.493 -1.518
H 3.299 0.427 -0.929
H 3.243 0.785 -2.665
N -2.466 -0.450 -0.670
N -3.612 -1.287 -0.877
C -4.359 -0.817 -2.020
C 1.914 2.051 1.256
C -3.054 -2.625 -1.058
H -3.743 -0.810 -2.933
C 2.561 4.195 0.360
H -2.171 -0.951 1.311
C 2.797 4.662 1.648
O 0.796 -4.994 -0.213
H 2.056 1.845 3.383
C 2.189 2.512 2.541
H 4.224 1.804 -1.592
N -0.345 -4.407 0.355
C 3.311 1.221 -1.671
H -4.716 0.191 -1.827
H -0.609 0.744 1.669
C -0.782 -3.469 -0.388
C -1.721 -1.200 0.343
C -1.990 -2.710 0.042
H -5.210 -1.475 -2.183
H -3.827 -3.387 -0.971
H -0.275 -3.219 -1.317
H -0.345 1.242 0.004
S 1.864 2.295 -1.498
C 2.622 3.818 2.739
C -0.059 0.497 0.744
H -2.390 -3.188 0.934
H 2.725 4.832 -0.497
H 0.252 -1.496 0.779
C 2.120 2.888 0.154
H 1.025 -5.666 0.432
H -2.581 -2.713 -2.051
N -0.329 -0.841 0.268
H 2.823 4.172 3.739
O 2.111 -0.310 1.295
H 3.134 5.678 1.797
C 1.403 0.652 1.084

Rotational constants (GHz): 0.434, 0.139, 0.126